# Enthalpies of homolysis of C[Si](C)(C)C=CC=NS(C)(=O)=O, calculated (gas phase, 298.15 K, ±2 kJ/mol)

bond: radicals formed | enthalpy of homolysis (kJ/mol)
C-C: [CH]=C[Si](C)(C)C + [CH]=NS(C)(=O)=O | 450.0
C-H: [CH2]S(=O)(=O)N=CC=C[Si](C)(C)C + hydrogen atom ([H]) | 437.4
C-Si: C[Si](C)C + [CH]=CC=NS(C)(=O)=O | 437.1
C-H: C[Si](C)(C)[C]=CC=NS(C)(=O)=O + hydrogen atom ([H]) | 433.2
C-H: C[Si](C)(C)C=C[C]=NS(C)(=O)=O + hydrogen atom ([H]) | 427.2
C-H: [CH2][Si](C)(C)C=CC=NS(C)(=O)=O + hydrogen atom ([H]) | 424.3
C-H: C[Si](C)(C)C=[C]C=NS(C)(=O)=O + hydrogen atom ([H]) | 420.0
C-Si: methyl radical ([CH3]) + C[Si](C)C=CC=NS(C)(=O)=O | 377.4
C-S: C[Si](C)(C)C=CC=N[S](=O)=O + methyl radical ([CH3]) | 318.9
N-S: C[Si](C)(C)C=CC=[N] + C[S](=O)=O | 269.2